## Computed bond lengths and angles (gas phase, atoms numbered as in the SMILES, hydrogens last)

### C=C(C)[C@H]1CC[C@H](c2ccccc2)C1=O

bond,length (Å)
C1=C2,1.334
C2-C3,1.500
C2-C4,1.500
C4-C5,1.533
C5-C6,1.531
C6-C7,1.533
C7-C8,1.500
C8:C9,1.396
C9:C10,1.388
C10:C11,1.392
C11:C12,1.389
C12:C13,1.392
C7-C14,1.533
C14=O15,1.204
C14-C4,1.533
C13:C8,1.392
C1-H16,1.081
C1-H17,1.081
C3-H18,1.091
C3-H19,1.087
C3-H20,1.091
C4-H21,1.097
C5-H22,1.088
C5-H23,1.092
C6-H24,1.093
C6-H25,1.088
C7-H26,1.097
C9-H27,1.083
C10-H28,1.081
C11-H29,1.081
C12-H30,1.081
C13-H31,1.082

angle,value (degrees)
C1-C2-C3,122.0
C1-C2-C4,121.0
C3-C2-C4,117.0
C2-C4-C5,117.6
C2-C4-C14,113.8
C5-C4-C14,103.3
C4-C5-C6,103.5
C5-C6-C7,103.8
C6-C7-C8,116.1
C6-C7-C14,103.4
C8-C7-C14,114.6
C7-C8-C9,120.4
C7-C8-C13,120.9
C9-C8-C13,118.7

### C=C(C)[C@H]1CC[C@@H](c2ccccc2)C1=O

bond,length (Å)
C1=C2,1.336
C2-C3,1.499
C2-C4,1.516
C4-C5,1.528
C5-C6,1.535
C6-C7,1.533
C7-C8,1.501
C8:C9,1.392
C9:C10,1.392
C10:C11,1.389
C11:C12,1.392
C12:C13,1.388
C7-C14,1.534
C14=O15,1.204
C14-C4,1.537
C13:C8,1.397
C1-H16,1.081
C1-H17,1.080
C3-H18,1.092
C3-H19,1.090
C3-H20,1.088
C4-H21,1.091
C5-H22,1.088
C5-H23,1.091
C6-H24,1.088
C6-H25,1.090
C7-H26,1.096
C9-H27,1.082
C10-H28,1.081
C11-H29,1.081
C12-H30,1.081
C13-H31,1.084

angle,value (degrees)
C1-C2-C3,121.9
C1-C2-C4,123.3
C3-C2-C4,114.8
C2-C4-C5,116.3
C2-C4-C14,107.9
C5-C4-C14,103.3
C4-C5-C6,105.2
C5-C6-C7,104.4
C6-C7-C8,115.6
C6-C7-C14,104.2
C8-C7-C14,113.8
C7-C8-C9,121.0
C7-C8-C13,120.1
C9-C8-C13,118.9

### C=C(C)/C=C/CC1CCC1

bond,length (Å)
C1=C2,1.341
C2-C3,1.500
C2-C4,1.461
C4=C5,1.339
C5-C6,1.495
C6-C7,1.518
C7-C8,1.545
C8-C9,1.545
C9-C10,1.544
C10-C7,1.545
C1-H11,1.082
C1-H12,1.081
C3-H13,1.087
C3-H14,1.091
C3-H15,1.091
C4-H16,1.086
C5-H17,1.085
C6-H18,1.093
C6-H19,1.094
C7-H20,1.093
C8-H21,1.091
C8-H22,1.088
C9-H23,1.089
C9-H24,1.087
C10-H25,1.091
C10-H26,1.088

angle,value (degrees)
C1-C2-C3,121.5
C1-C2-C4,119.8
C3-C2-C4,118.7
C2-C4-C5,125.4
C4-C5-C6,124.1
C5-C6-C7,112.1
C6-C7-C8,118.7
C6-C7-C10,118.8
C8-C7-C10,88.1
C7-C8-C9,88.2
C8-C9-C10,88.2
C9-C10-C7,88.2

### C=C(C)/C=C\CC1CCC1

bond,length (Å)
C1=C2,1.338
C2-C3,1.503
C2-C4,1.473
C4=C5,1.340
C5-C6,1.497
C6-C7,1.519
C7-C8,1.547
C8-C9,1.544
C9-C10,1.545
C10-C7,1.545
C1-H11,1.082
C1-H12,1.080
C3-H13,1.091
C3-H14,1.088
C3-H15,1.091
C4-H16,1.086
C5-H17,1.085
C6-H18,1.090
C6-H19,1.095
C7-H20,1.093
C8-H21,1.092
C8-H22,1.088
C9-H23,1.087
C9-H24,1.089
C10-H25,1.091
C10-H26,1.088

angle,value (degrees)
C1-C2-C3,121.7
C1-C2-C4,123.0
C3-C2-C4,115.3
C2-C4-C5,127.5
C4-C5-C6,127.4
C5-C6-C7,112.0
C6-C7-C8,118.7
C6-C7-C10,119.0
C8-C7-C10,88.1
C7-C8-C9,88.2
C8-C9-C10,88.2
C9-C10-C7,88.3